Reaction thermochemistry (computed, gas phase, 298.15 K, ±3 kJ/mol):

reaction	type	ΔH (kJ/mol)	ΔG (kJ/mol)	log10 K
COc1ccccc1NC(C)=O + ClCl (chlorine) = COc1c(Cl)cccc1NC(C)=O + Cl (hydrogen chloride)	chlorination of the aromatic ring	-109.3	-107.5	18.8
COc1ccccc1OC + ClCl (chlorine) = COc1ccc(Cl)cc1OC + Cl (hydrogen chloride)	chlorination of the aromatic ring	-122.7	-122.6	21.5
COc1ccccc1OC(C)=O + C (methane) = CC (ethane) + COc1ccccc1OC=O	exchange of groups with methane	43.0	42.1	-7.4